# Calculated enthalpies of isomers (gas phase, 298.15 K)

## C5H10F3NO3 (±0.02 eV)

{"isomer": "CN(C)C(O)(O)COC(F)(F)F", "enthalpy_above_the_lowest_of_these_ev": 0.317}
{"isomer": "NCCOCOCOC(F)(F)F", "enthalpy_above_the_lowest_of_these_ev": 0.931}
{"isomer": "N[C@@](O)(CCO)COC(F)(F)F", "enthalpy_above_the_lowest_of_these_ev": 0.000}

## C17H28N4O (±0.04 eV)

{"isomer": "O[C@@H]([C@@H]1CNC[C@@H]2NCCC[C@H]12)[C@H]1CCCCc2[nH]ncc21", "enthalpy_above_the_lowest_of_these_ev": 1.365}
{"isomer": "O/N=C/[C@H]1CC[C@H](C#CN2CCCC[C@@H]3NCNC[C@@H]32)CC1", "enthalpy_above_the_lowest_of_these_ev": 4.496}
{"isomer": "Nc1nc[nH]c1CCC(=O)N1CCCC[C@@H]2CCCCC[C@H]21", "enthalpy_above_the_lowest_of_these_ev": 0.000}
{"isomer": "CC(C)(c1cccc(CN)n1)N1CN[C@@]2(C)C[C@@H](O)C[C@H]2C1", "enthalpy_above_the_lowest_of_these_ev": 0.924}

## C6H9NS (±0.008 eV)

{"isomer": "CS/C=C(\\C)CC#N", "enthalpy_above_the_lowest_of_these_ev": 0.000}
{"isomer": "CS/C=C(/C)CC#N", "enthalpy_above_the_lowest_of_these_ev": 0.015}